## Isomers (computed, gas phase, 298.15 K)

### C9H13N3O (±0.6 kcal/mol)

isomer: enthalpy above the lowest of these (kcal/mol)
C[C@H]1CC[C@H](C(N)=O)c2[nH]cnc21: 0.0
CC(=O)Nc1cnc(C(C)C)cn1: 11.8
CC(C)(C)c1ccc(C(N)=O)nn1: 25.7
N=C(Cc1ccc(N)cc1)OCN: 22.6

### C9H14N4S2 (±0.2 kcal/mol)

C1N[C@H]2SCc3n[nH]nc3CC[C@@H]2CS1: 0.0
C1N[C@H]2SCc3n[nH]nc3CC[C@H]2CS1: 0.7

### C8H10 (±0.4 kcal/mol)

CC#C/C=C\C1CC1: 11.7
C#CC/C=C/CC=C: 14.1
C#C/C=C\CCC=C: 11.4
C=CC/C=C\C#CC: 7.2
C=CCC#CCC=C: 12.5
C=C(C)/C=C/C#CC: 0.0
C#CCC(C)CC#C: 22.6
C#CC/C=C/C1CC1: 20.1
C=C/C=C/CC#CC: 5.9
C#CCC#CCCC: 24.7
C#CCCCCC#C: 24.6
C#C/C=C\CC1CC1: 17.3

### C14H24N2OS2 (±0.3 kcal/mol)

CC[C@]1(SCC(C)(C)C)CC[C@@H](Oc2nncs2)C1: 1.2
CC[C@]1(SCC(C)(C)C)CC[C@H](Oc2nncs2)C1: 0.0

### C8H13FS (±0.2 kcal/mol)

C=C[C@H](F)C[C@@H](C=C)SC: 0.0
C=C[C@H](F)C[C@H](C=C)SC: 0.1

### C10H8F3N3O2 (±0.8 kcal/mol)

CC(=O)Nc1ccc2c(OC(F)(F)F)[nH]nc2c1: 3.6
N#C[C@](N)(Cc1ccc(C(F)(F)F)cc1)[N+](=O)[O-]: 63.6
O=C(F)c1nnc2c(n1)[C@H]1CCO[C@H]1[C@@H]2C(F)F: 33.7
OCc1cnc(C(F)(F)F)c(Oc2ccn[nH]2)c1: 34.0
N#C[C@]1(CC(F)(F)F)C[C@@H](O)c2nnccc2O1: 33.5
N#C[C@](N)(C[N+](=O)[O-])c1ccc(C(F)(F)F)cc1: 65.8
NNc1nccc(Oc2ccoc2)c1C(F)(F)F: 49.7
OCCc1ncc2cc(OC(F)(F)F)ncc2n1: 0.0